# Enthalpies of homolysis, computed (isolated molecules, 298.15 K, some bonds left out, ±0.6 kcal/mol)

## O=C(COO)NCCc1ccccc1

| bond | radicals formed | enthalpy of homolysis (kcal/mol) |
| --- | --- | --- |
| C-H | O=C(COO)NCCc1cc[c]cc1 + hydrogen atom ([H]) | 113.0 |
| C-H | O=C(COO)NCCc1c[c]ccc1 + hydrogen atom ([H]) | 112.6 |
| C-H | O=C(COO)NCCc1[c]cccc1 + hydrogen atom ([H]) | 112.4 |
| N-H | O=C(COO)[N]CCc1ccccc1 + hydrogen atom ([H]) | 108.4 |
| C-C | [CH2]CNC(=O)COO + phenyl radical ([c]1ccccc1) | 104.5 |
| C-N | O=[C]COO + [NH]CCc1ccccc1 | 99.4 |
| C-N | [NH]C(=O)COO + [CH2]Cc1ccccc1 | 99.2 |
| C-H | O=C(COO)N[CH]Cc1ccccc1 + hydrogen atom ([H]) | 93.7 |
| C-H | O=C(COO)NC[CH]c1ccccc1 + hydrogen atom ([H]) | 91.1 |
| O-H | [O]OCC(=O)NCCc1ccccc1 + hydrogen atom ([H]) | 87.3 |
| C-C | [CH2]NC(=O)COO + benzyl radical ([CH2]c1ccccc1) | 72.4 |
| C-O | [CH2]C(=O)NCCc1ccccc1 + [O]O | 66.8 |
| O-O | [O]CC(=O)NCCc1ccccc1 + hydroxyl radical ([OH]) | 43.6 |

## N#Cc1ccc(CO)cc1

| bond | radicals formed | enthalpy of homolysis (kcal/mol) |
| --- | --- | --- |
| C-C | [C]#N + OCc1cc[c]cc1 | 133.7 |
| C-H | N#Cc1[c]cc(CO)cc1 + hydrogen atom ([H]) | 114.1 |
| C-H | N#Cc1c[c]c(CO)cc1 + hydrogen atom ([H]) | 113.1 |
| O-H | N#Cc1ccc(C[O])cc1 + hydrogen atom ([H]) | 104.9 |
| C-C | N#Cc1cc[c]cc1 + [CH2]O | 99.3 |
| C-H | N#Cc1ccc([CH]O)cc1 + hydrogen atom ([H]) | 81.2 |
| C-O | [CH2]c1ccc(C#N)cc1 + hydroxyl radical ([OH]) | 80.1 |

## CP(C)OB(OC(=O)O)c1nnc(C(=O)O)n1[Si](C)(C)CNO

| bond | radicals formed | enthalpy of homolysis (kcal/mol) |
| --- | --- | --- |
| B-O | CP(C)O[B]c1nnc(C(=O)O)n1[Si](C)(C)CNO + [O]C(=O)O | 133.8 |
| C-B | CP(C)O[B]OC(=O)O + C[Si](C)(CNO)n1[c]nnc1C(=O)O | 128.6 |
| N-Si | CP(C)OB(OC(=O)O)C1=NN=C(C(=O)O)[N]1 + C[Si](C)CNO | 125.4 |
| B-O | CP(C)[O] + C[Si](C)(CNO)n1c([B]OC(=O)O)nnc1C(=O)O | 119.3 |
| O-H | CP(C)OB(OC(=O)O)c1nnc(C([O])=O)n1[Si](C)(C)CNO + hydrogen atom ([H]) | 114.5 |
| C-O | CP(C)OB(OC(=O)O)c1nnc([C]=O)n1[Si](C)(C)CNO + hydroxyl radical ([OH]) | 113.1 |
| C-O | CP(C)OB(O[C]=O)c1nnc(C(=O)O)n1[Si](C)(C)CNO + hydroxyl radical ([OH]) | 112.5 |
| C-C | CP(C)OB(OC(=O)O)c1nn[c]n1[Si](C)(C)CNO + O=[C]O | 109.7 |
| O-H | CP(C)OB(OC([O])=O)c1nnc(C(=O)O)n1[Si](C)(C)CNO + hydrogen atom ([H]) | 109.0 |
| C-O | CP(C)OB([O])c1nnc(C(=O)O)n1[Si](C)(C)CNO + O=[C]O | 101.4 |
| C-H | [CH2][Si](C)(CNO)n1c(B(OC(=O)O)OP(C)C)nnc1C(=O)O + hydrogen atom ([H]) | 101.3 |
| C-H | [CH2]P(C)OB(OC(=O)O)c1nnc(C(=O)O)n1[Si](C)(C)CNO + hydrogen atom ([H]) | 100.3 |
| O-P | C[P]C + C[Si](C)(CNO)n1c(B([O])OC(=O)O)nnc1C(=O)O | 99.5 |
| C-Si | C[Si](CNO)n1c(B(OC(=O)O)OP(C)C)nnc1C(=O)O + methyl radical ([CH3]) | 94.4 |
| C-H | CP(C)OB(OC(=O)O)c1nnc(C(=O)O)n1[Si](C)(C)[CH]NO + hydrogen atom ([H]) | 89.7 |
| C-Si | C[Si](C)n1c(B(OC(=O)O)OP(C)C)nnc1C(=O)O + [CH2]NO | 87.4 |
| N-H | CP(C)OB(OC(=O)O)c1nnc(C(=O)O)n1[Si](C)(C)C[N]O + hydrogen atom ([H]) | 79.4 |
| C-P | methyl radical ([CH3]) + C[P]OB(OC(=O)O)c1nnc(C(=O)O)n1[Si](C)(C)CNO | 78.2 |
| O-H | CP(C)OB(OC(=O)O)c1nnc(C(=O)O)n1[Si](C)(C)CN[O] + hydrogen atom ([H]) | 76.6 |
| C-N | [CH2][Si](C)(C)n1c(B(OC(=O)O)OP(C)C)nnc1C(=O)O + [NH]O | 68.5 |
| N-O | CP(C)OB(OC(=O)O)c1nnc(C(=O)O)n1[Si](C)(C)C[NH] + hydroxyl radical ([OH]) | 62.7 |

## CN(C)NC(=O)Nc1ccc(Cl)cc1

| bond | radicals formed | enthalpy of homolysis (kcal/mol) |
| --- | --- | --- |
| C-H | CN(C)NC(=O)Nc1c[c]c(Cl)cc1 + hydrogen atom ([H]) | 114.4 |
| C-H | CN(C)NC(=O)Nc1[c]cc(Cl)cc1 + hydrogen atom ([H]) | 113.2 |
| C-N | CN(C)NC([NH])=O + Clc1cc[c]cc1 | 110.5 |
| C-Cl | CN(C)NC(=O)Nc1cc[c]cc1 + chlorine atom ([Cl]) | 97.6 |
| N-H | CN(C)NC(=O)[N]c1ccc(Cl)cc1 + hydrogen atom ([H]) | 96.1 |
| C-H | [CH2]N(C)NC(=O)Nc1ccc(Cl)cc1 + hydrogen atom ([H]) | 95.6 |
| C-N | CN(C)N[C]=O + [NH]c1ccc(Cl)cc1 | 83.9 |
| N-H | CN(C)[N]C(=O)Nc1ccc(Cl)cc1 + hydrogen atom ([H]) | 83.3 |
| C-N | CN(C)[NH] + O=[C]Nc1ccc(Cl)cc1 | 77.9 |
| N-N | C[N]C + [NH]C(=O)Nc1ccc(Cl)cc1 | 69.3 |
| C-N | methyl radical ([CH3]) + C[N]NC(=O)Nc1ccc(Cl)cc1 | 64.7 |

## CN(C)C(CN)(CO)C(C)(C)c1oc(C#N)nc1F

| bond | radicals formed | enthalpy of homolysis (kcal/mol) |
| --- | --- | --- |
| C-C | CN(C)C(CN)(CO)C(C)(C)c1o[c]nc1F + [C]#N | 133.5 |
| C-F | CN(C)C(CN)(CO)C(C)(C)c1[c]nc(C#N)o1 + fluorine atom ([F]) | 128.6 |
| C-C | C[C](C)C(CN)(CO)N(C)C + N#Cc1nc(F)[c]o1 | 108.1 |
| O-H | CN(C)C(CN)(C[O])C(C)(C)c1oc(C#N)nc1F + hydrogen atom ([H]) | 106.0 |
| N-H | CN(C)C(C[NH])(CO)C(C)(C)c1oc(C#N)nc1F + hydrogen atom ([H]) | 101.9 |
| C-H | [CH2]C(C)(c1oc(C#N)nc1F)C(CN)(CO)N(C)C + hydrogen atom ([H]) | 100.7 |
| C-O | [CH2]C(CN)(N(C)C)C(C)(C)c1oc(C#N)nc1F + hydroxyl radical ([OH]) | 95.7 |
| C-H | CN(C)C([CH]O)(CN)C(C)(C)c1oc(C#N)nc1F + hydrogen atom ([H]) | 91.2 |
| C-H | CN(C)C([CH]N)(CO)C(C)(C)c1oc(C#N)nc1F + hydrogen atom ([H]) | 90.3 |
| C-H | [CH2]N(C)C(CN)(CO)C(C)(C)c1oc(C#N)nc1F + hydrogen atom ([H]) | 88.6 |
| C-N | [CH2]C(CO)(N(C)C)C(C)(C)c1oc(C#N)nc1F + amino radical ([NH2]) | 87.1 |
| C-C | CN(C)[C](CN)C(C)(C)c1oc(C#N)nc1F + [CH2]O | 76.3 |
| C-N | methyl radical ([CH3]) + C[N]C(CN)(CO)C(C)(C)c1oc(C#N)nc1F | 72.4 |
| C-C | C[C](c1oc(C#N)nc1F)C(CN)(CO)N(C)C + methyl radical ([CH3]) | 71.3 |
| C-C | CN(C)[C](CO)C(C)(C)c1oc(C#N)nc1F + [CH2]N | 70.6 |
| C-N | C[N]C + CC(C)([C](CN)CO)c1oc(C#N)nc1F | 70.2 |
| C-C | CN(C)[C](CN)CO + C[C](C)c1oc(C#N)nc1F | 52.7 |

## C#Cc1c(C(=O)O)cccc1C(F)(F)F

| bond | radicals formed | enthalpy of homolysis (kcal/mol) |
| --- | --- | --- |
| C-C | [C]#C + O=C(O)c1[c]c(C(F)(F)F)ccc1 | 135.2 |
| C-H | [C]#Cc1c(C(=O)O)cccc1C(F)(F)F + hydrogen atom ([H]) | 133.4 |
| C-F | C#Cc1c([C](F)F)cccc1C(=O)O + fluorine atom ([F]) | 118.7 |
| C-H | C#Cc1c(C(F)(F)F)[c]ccc1C(=O)O + hydrogen atom ([H]) | 114.2 |
| C-H | C#Cc1c(C(=O)O)c[c]cc1C(F)(F)F + hydrogen atom ([H]) | 113.9 |
| C-H | C#Cc1c(C(=O)O)[c]ccc1C(F)(F)F + hydrogen atom ([H]) | 113.9 |
| C-C | C#Cc1[c]cccc1C(=O)O + F[C](F)F | 108.4 |
| O-H | C#Cc1c(C([O])=O)cccc1C(F)(F)F + hydrogen atom ([H]) | 107.6 |
| C-O | C#Cc1c([C]=O)cccc1C(F)(F)F + hydroxyl radical ([OH]) | 106.8 |
| C-C | C#Cc1[c]cccc1C(F)(F)F + O=[C]O | 102.9 |

## CC1(NO)CC1

| bond | radicals formed | enthalpy of homolysis (kcal/mol) |
| --- | --- | --- |
| C-H | CC1(NO)[CH]C1 + hydrogen atom ([H]) | 109.3 |
| C-H | [CH2]C1(NO)CC1 + hydrogen atom ([H]) | 99.7 |
| C-C | methyl radical ([CH3]) + ON[C]1CC1 | 94.4 |
| N-H | CC1([N]O)CC1 + hydrogen atom ([H]) | 80.3 |
| C-N | C[C]1CC1 + [NH]O | 78.9 |
| O-H | CC1(N[O])CC1 + hydrogen atom ([H]) | 75.2 |
| N-O | CC1([NH])CC1 + hydroxyl radical ([OH]) | 59.2 |